Tautomeric equilibria, calculated (gas phase, 298.15 K, from a machine-learned potential, ±0.03 eV)

tautomer A	tautomer B	ΔH (A to B) (eV)	ΔG (A to B) (eV)
CC(C)C=C(O)N(C)CCc1ccccc1	CC(C)CC(=O)N(C)CCc1ccccc1	-1.123	-1.125